Conformers of Nc1ccc(CF)[nH]1, calculated (gas phase, atoms numbered as in the SMILES, hydrogens last, machine-learned potential, ±0.4 kJ/mol):

{"conformer": "1", "shape": "H9-N1-C2-C3 -96°; C4-C5-C6-F7 108°", "relative_energy_kj_per_mol": 0.00}
{"conformer": "2", "shape": "H9-N1-C2-C3 -43°; C4-C5-C6-F7 -109°", "relative_energy_kj_per_mol": 0.15}